**Calculated geometry (isolated molecules, Å, at the energy minimum)**

COc1cc2cccc(C3CC3)c2[nH]1, C12H13NO:

Rotational constants (GHz): 1.166, 0.504, 0.361

27
C12H13NO
C -3.57 -0.67 -0.59
H -2.21 0.70 -1.68
C -1.66 -0.32 1.90
H 4.00 1.79 -1.31
H 4.58 0.69 -2.58
C 0.94 0.39 1.21
N 0.70 -0.26 -0.93
C 1.97 0.24 -0.78
H 1.17 1.01 3.26
C 0.51 0.59 2.52
H -3.89 0.13 0.07
C -1.27 -0.54 0.59
C 4.05 0.75 -1.63
C -2.55 -0.32 -1.64
H -1.14 0.38 3.87
C 2.18 0.64 0.51
C -0.79 0.23 2.86
H 0.31 -0.57 -1.80
C -2.15 -1.14 -0.44
C 0.04 -0.17 0.28
H 3.08 1.07 0.92
H -2.67 -0.59 2.19
H -2.63 -0.82 -2.60
H -4.32 -1.40 -0.83
O 2.75 0.24 -1.87
H -1.99 -2.20 -0.63
H 4.57 0.16 -0.87

COc1cc2cccc(Cc3ccccc3)c2[nH]1, C16H15NO:

Rotational constants (GHz): 0.539, 0.363, 0.245

33
C16H15NO
H -0.54 1.08 0.54
H -0.60 -3.86 -2.75
C 1.22 1.40 -1.26
C -1.28 -2.00 -0.01
H -2.23 -2.49 1.98
C -1.23 -3.13 -0.84
H 3.97 0.79 0.64
C 0.30 0.71 -2.24
C -2.35 -0.37 3.75
C -0.77 -0.78 -0.49
H 2.47 -0.32 -0.97
N -0.96 0.17 0.51
H 1.66 4.38 0.31
O -1.75 0.32 2.67
C -1.53 -0.45 1.59
H -2.44 0.35 4.55
H -1.72 -1.21 4.07
C 1.85 3.35 0.03
C 2.30 0.71 -0.70
C -0.20 -0.63 -1.75
C -0.15 -1.77 -2.54
H -0.55 1.37 -2.44
H 0.17 3.27 -1.32
H 0.29 -1.70 -3.53
C -0.66 -3.00 -2.09
C 2.92 2.66 0.58
C -1.77 -1.77 1.33
H 0.81 0.56 -3.19
C 3.14 1.34 0.21
H -3.33 -0.75 3.47
H -1.62 -4.08 -0.50
H 3.57 3.14 1.29
C 1.01 2.72 -0.89

COc1cc2cccc(N(C)C)c2[nH]1, C11H14N2O:

Rotational constants (GHz): 1.208, 0.485, 0.362

28
C11H14N2O
N 0.19 0.24 1.25
H -1.46 -0.26 -3.03
H -0.99 2.87 -1.56
C 1.18 -1.78 -1.52
H -0.38 2.46 0.05
H -2.00 3.14 -0.13
H -2.79 1.50 -2.55
O 1.44 -0.17 3.15
H 2.31 -1.98 3.65
H 2.56 -0.61 4.76
C 1.22 -0.45 1.85
C -3.00 1.14 -1.53
H 0.29 -1.92 -3.46
H -3.42 0.14 -1.59
H 1.95 -2.51 -1.72
C 0.08 -0.21 -0.05
C 0.25 -1.44 -2.49
C -1.27 2.47 -0.58
C -0.85 0.16 -1.02
C 1.10 -1.16 -0.27
C 2.51 -0.91 3.72
H -3.74 1.81 -1.10
H -0.52 0.74 1.75
H 2.67 -1.93 1.16
C -0.76 -0.49 -2.25
N -1.83 1.13 -0.68
C 1.82 -1.29 0.97
H 3.44 -0.68 3.21

COc1cccc2cc(C(=O)O)[nH]c12, C10H9NO3:

Rotational constants (GHz): 1.346, 0.447, 0.336

23
C10H9NO3
H 3.65 -1.03 -0.08
C 2.17 0.18 0.90
C 2.61 -0.75 -0.07
H -4.46 -1.15 -2.78
H 0.55 2.68 3.38
C -3.21 -0.47 -1.58
H 2.88 0.58 1.60
N -1.36 0.23 -0.16
O -4.02 0.23 -1.02
C 1.16 2.02 2.78
O -3.52 -1.27 -2.62
C 0.40 -0.92 -0.97
C -0.03 0.01 0.00
C 1.75 -1.30 -1.00
H 1.60 1.24 3.41
C 0.85 0.57 0.95
H -0.82 -1.94 -2.56
O 0.29 1.45 1.82
C -0.76 -1.25 -1.73
H -1.95 0.85 0.38
H 1.95 2.59 2.30
H 2.11 -2.02 -1.73
C -1.80 -0.53 -1.21